## Calculated electron affinities of radicals (isolated molecules, 298.15 K, ±3 kJ/mol)

radical	anion	electron affinity (kJ/mol)
[CH2]C(=O)OC(C)NC(=O)c1ccccc1	[CH2-]C(=O)OC(C)NC(=O)c1ccccc1	216.5
C#CC(Cl)C[CH]C=O	C#CC(Cl)C[CH-]C=O	219.6
CN(C)C(Oc1nn[nH]c1[N+](=O)[O-])n1nnc(C[O])n1	CN(C)C(Oc1nn[nH]c1[N+](=O)[O-])n1nnc(C[O-])n1	234.6
CC(=O)OC(C)[N]C(=O)c1ccccc1	CC(=O)OC(C)[N-]C(=O)c1ccccc1	320.7
CC([O])(C#N)c1ccc([N+](=O)[O-])cc1	CC([O-])(C#N)c1ccc([N+](=O)[O-])cc1	344.6
[C]#CC(Cl)CCC=O	[C-]#CC(Cl)CCC=O	349.1
CN(C)C(OC1=C([N+](=O)[O-])[N]N=N1)n1nnc(CO)n1	CN(C)C(Oc1nn[n-]c1[N+](=O)[O-])n1nnc(CO)n1	433.4